# Enthalpies of isomers of C10H12F2N2O (computed, isolated molecules, 298.15 K, machine-learned potential, ±0.011 eV)

| isomer | ΔH relative to the lowest isomer listed (eV) |
| --- | --- |
| N#CC(F)(F)[C@@]1(C#N)CC[C@@H](CCO)C1 | 0.003 |
| N#CC(F)(F)[C@@]1(C#N)CC[C@H](CCO)C1 | 0.000 |